Acidities (calculated, isolated molecules, 298.15 K, ±0.4 kcal/mol)

N#CCC1CC1=O

ion formed: atom | deprotonation enthalpy (kcal/mol)
N#CCC1[CH-]C1=O: C | 352.0
N#CC[C-]1CC1=O: C | 356.0
N#C[CH-]C1CC1=O: C | 360.4

NC(=O)C1CC1=O

NC(=O)[C-]1CC1=O: C | 348.5
NC(=O)C1[CH-]C1=O: C | 350.2
[NH-]C(=O)C1CC1=O: N | 351.3